**Isomers (computed, gas phase, 298.15 K)**

C4H9ClOS (±1.4 kJ/mol):

isomer	ΔH relative to the lowest isomer listed (kJ/mol)
C[S@](=O)CCCCl	59.7
CSC[C@H](Cl)CO	8.7
OC[C@H](Cl)CCS	0.0
CS[C@H](CO)CCl	16.3

C8H15NO (±0.8 kJ/mol):

isomer	ΔH relative to the lowest isomer listed (kJ/mol)
C=C(C)C/C(COC)=N/C	6.1
C=C(C)C/C(COC)=N\C	0.0

C10H13N3O2 (±1 kJ/mol):

isomer	ΔH relative to the lowest isomer listed (kJ/mol)
NN[C@]1(C=O)NC[C@H]1Oc1ccccc1	0.0
NN[C@]1(C=O)NC[C@@H]1Oc1ccccc1	5.0

C10H19NS (±0.9 kJ/mol):

isomer	ΔH relative to the lowest isomer listed (kJ/mol)
C1CC[C@H]2CCSC[C@H]2CNC1	13.0
C1CC[C@H]2CCSC[C@@H]2CNC1	0.0

C7H14FN (±1.7 kJ/mol):

isomer	ΔH relative to the lowest isomer listed (kJ/mol)
N[C@@H]1CC[C@@H](CF)CC1	4.3
CN(C)[C@H]1CC[C@H](F)C1	65.5
NC[C@@H]1CC[C@@H](F)CC1	0.0

C4H3ClN2O2 (±1.7 kJ/mol):

isomer	ΔH relative to the lowest isomer listed (kJ/mol)
O=c1cc(Cl)[nH]c(=O)[nH]1	0.0
N#C/C=N\OC(=O)CCl	319.5